# Electron affinities of radicals, computed (isolated molecules, 298.15 K, ±2 kJ/mol)

radical: anion | electron affinity (kJ/mol)
- CC(C)c1cc([O])n[nH]1: CC(C)c1cc([O-])n[nH]1 | 183
- CC(C)C1=CC(O)=N[N]1: CC(C)c1cc(O)n[n-]1 | 245
- [NH]C(=O)c1nc(Cl)c[nH]1: [NH-]C(=O)c1nc(Cl)c[nH]1 | 329
- NC(=O)C1=NC(Cl)=C[N]1: NC(=O)c1nc(Cl)c[n-]1 | 328
- O=C1[CH]C(C(F)(F)F)CN1C(F)(F)F: O=C1[CH-]C(C(F)(F)F)CN1C(F)(F)F | 255